Relaxed molecules, calculated positions (Å). Atoms in no particular order

atom,x (Å),y (Å),z (Å)
C1,0.329,-0.228,-0.158
H2,-0.549,-0.952,-2.691
H3,0.111,0.521,-2.693
N4,0.337,-0.465,-2.659
H5,1.133,-1.828,-1.289
H6,-1.416,2.342,0.764
C7,1.006,-0.753,-1.403
C8,-0.890,1.399,0.849
N9,0.464,-0.956,0.956
C10,-0.815,0.727,2.058
N11,-0.324,0.933,-0.264
H12,-0.006,-1.060,2.955
H13,2.009,-0.321,-1.436
H14,-1.279,1.111,2.953
C15,-0.112,-0.469,2.055

Bonds of each atom but hydrogen, with their lengths:
C1: C7 1.511, N9 1.338, N11 1.336
N4: H2 1.012, H3 1.012, C7 1.452
C7: C1 1.511, N4 1.452, H5 1.088, H13 1.093
C8: H6 1.083, C10 1.385, N11 1.333
N9: C1 1.338, C15 1.333
C10: C8 1.385, H14 1.079, C15 1.387
N11: C1 1.336, C8 1.333
C15: N9 1.333, C10 1.387, H12 1.082

Aromatic bonds: C1:N9, C1:N11, C8:C10, C8:N11, N9:C15, C10:C15

SMILES: NCc1ncccn1

Atoms in the order of the SMILES: N4, C7, C1, N9, C15, C10, C8, N11

---

atom,x (Å),y (Å),z (Å)
H1,-0.438,-2.523,-1.877
H2,1.820,1.701,-2.754
H3,-2.138,0.006,-0.317
H4,0.594,-0.578,2.743
Br5,1.438,2.198,2.504
H6,1.192,-0.985,1.137
H7,-0.088,-1.960,1.882
H8,-0.399,0.975,3.653
H9,0.202,1.600,-0.880
C10,-0.260,-0.479,-1.222
N11,1.589,-0.259,-3.327
C12,-1.256,-0.589,-0.095
C13,0.035,-1.563,-2.038
H14,-0.935,2.586,3.103
C15,1.300,0.778,-2.533
O16,-1.799,1.866,0.930
C17,0.956,-1.404,-3.070
C18,-0.409,1.682,2.831
H19,1.199,-2.239,-3.715
N20,-0.719,-0.112,1.168
C21,-1.031,1.152,1.557
H22,-1.554,-1.631,0.031
C23,0.302,-0.948,1.768
C24,0.396,0.722,-1.481

Bonds of each atom but hydrogen, with their lengths:
Br5: C18 1.945
C10: C12 1.508, C13 1.389, C24 1.393
N11: C15 1.338, C17 1.333
C12: H3 1.087, C10 1.508, N20 1.453, H22 1.091
C13: H1 1.082, C10 1.389, C17 1.392
C15: H2 1.082, N11 1.338, C24 1.388
O16: C21 1.222
C17: N11 1.333, C13 1.392, H19 1.083
C18: Br5 1.945, H8 1.084, H14 1.081, C21 1.514
N20: C12 1.453, C21 1.359, C23 1.450
C21: O16 1.222, C18 1.514, N20 1.359
C23: H4 1.083, H6 1.092, H7 1.091, N20 1.450
C24: H9 1.082, C10 1.393, C15 1.388

Double bond: O16=C21
Aromatic bonds: C10:C13, C10:C24, N11:C15, N11:C17, C13:C17, C15:C24

SMILES: CN(Cc1ccncc1)C(=O)CBr

Atoms in the order of the SMILES: C23, N20, C12, C10, C24, C15, N11, C17, C13, C21, O16, C18, Br5